# Calculated heats of reaction (isolated molecules, 298.15 K, ±1.8 to 4 kJ/mol)

reaction: reaction enthalpy (kJ/mol); ΔG (kJ/mol)
O=C1NC(c2cccs2)C1c1ccc(F)cc1 + O[N+](=O)[O-] ⇌ O=C1NC(c2ccc([N+](=O)[O-])s2)C1c1ccc(F)cc1 + O: -107.2; -100.8
O=C1NCC1B(O)O + ClCl ⇌ O=C1NCC1(Cl)B(O)O + Cl: -107.7; -106.3
O=C1NCC1Br ⇌ O=C1C=CN1 + Br: 119.7; 76.8
O=C1NCC1C(F)F + ClCl ⇌ O=C1NCC1(Cl)C(F)F + Cl: -108.0; -104.8